## Calculated interaction energies of FCCCCBr and ClC(Cl)Cl, Br···H (gas phase, molecules kept rigid in the shapes that they have in contact, zero with the same shapes far apart, ±0.1 kcal/mol)

distance (Å),interaction energy (kcal/mol)
2.37,-2.1
2.57,-4.3
2.77,-4.8
2.97,-4.6
3.17,-4.0
3.47,-3.1
3.77,-2.3
4.27,-1.4
4.77,-0.9
5.77,-0.4
6.77,-0.2
8.77,-0.1